Electron affinities of radicals (calculated, isolated molecules, 298.15 K, machine-learned potential, ±2 kJ/mol)

radical	anion	electron affinity (kJ/mol)
[CH2]C(=O)OC1C=CCC1	[CH2-]C(=O)OC1C=CCC1	170.4